# Reaction energies (computed, isolated molecules, 298.15 K, ±0.02 to 0.05 eV)

reaction,reaction enthalpy (eV),ΔG (eV)
C(Oc1ccccc1)=C(c1ccccc1)C1CC1 + O -> OC(Oc1ccccc1)C(c1ccccc1)C1CC1,-0.572,-0.071
C(Oc1ccccc1)=C(c1ccccc1)C1CC1 + O -> OC(COc1ccccc1)(c1ccccc1)C1CC1,-0.399,0.134
C(Oc1ccccc1)=C(c1ccccc1)C1CC1 + C -> C(=CC1CC1)Oc1ccccc1 + Cc1ccccc1,0.220,0.071
C(Oc1ccccc1)=C(c1ccccc1)C1CC1 + C=CC=C -> C1=CCC(c2ccccc2)(C2CC2)C(Oc2ccccc2)C1,-1.578,-0.876
O=C(S)CC(F)(F)F + ClCl -> O=C(S)C(Cl)C(F)(F)F + Cl,-0.958,-0.920
O=C(S)CC(F)(F)F + C -> CCC(=O)S + FC(F)F,0.155,0.067
O=C(S)CC(F)(F)F + C -> CC(=O)S + CC(F)(F)F,-0.190,-0.281
C=C(C)COC=C[SiH3] + [H][H] -> CC(C)COC=C[SiH3],-1.293,-0.909
C=C(C)COC=C[SiH3] + [H][H] -> C=C(C)COCC[SiH3],-0.979,-0.629
C=C(C)COC=C[SiH3] + C=CC=C -> CC1(COC=C[SiH3])CC=CCC1,-1.724,-1.047
C=C(C)COC=C[SiH3] + O -> C=C(C)COCC(O)[SiH3],0.013,0.487